# Conformers, calculated (isolated molecules, atoms numbered as in the SMILES, hydrogens last, machine-learned potential, ±0.004 eV)

## C=CC/C(O)=C/C(=O)OC

| conformer | shape | relative energy (eV) |
| --- | --- | --- |
| 1 | C1-C2-C3-C4 -118°; C2-C3-C4-O5 -167°; C3-C4-O5-H16 -179°; C4-C6-C7-O8 0°; C6-C7-O9-C10 179°; hydrogen bond O5-H···O8 1.72 Å | 0.000 |
| 2 | C1-C2-C3-C4 -124°; C2-C3-C4-O5 -63°; C3-C4-O5-H16 180°; C4-C6-C7-O8 0°; C6-C7-O9-C10 -180°; hydrogen bond O5-H···O8 1.72 Å | 0.006 |
| 3 | C1-C2-C3-C4 118°; C2-C3-C4-O5 -71°; C3-C4-O5-H16 178°; C4-C6-C7-O8 -1°; C6-C7-O9-C10 -180°; hydrogen bond O5-H···O8 1.73 Å | 0.028 |
| 4 | C1-C2-C3-C4 3°; C2-C3-C4-O5 76°; C3-C4-O5-H16 -179°; C4-C6-C7-O8 0°; C6-C7-O9-C10 180°; hydrogen bond O5-H···O8 1.72 Å | 0.041 |

## C[C@H](Cl)CCC(F)(F)F

| conformer | shape | relative energy (eV) |
| --- | --- | --- |
| 1 | C1-C2-C4-C5 -176°; C2-C4-C5-C6 175°; C4-C5-C6-F7 60° | 0.000 |
| 2 | C1-C2-C4-C5 -178°; C2-C4-C5-C6 71°; C4-C5-C6-F7 -67° | 0.024 |
| 3 | C1-C2-C4-C5 -58°; C2-C4-C5-C6 -64°; C4-C5-C6-F7 -51° | 0.068 |
| 4 | C1-C2-C4-C5 -69°; C2-C4-C5-C6 121°; C4-C5-C6-F7 59° | 0.140 |
| 5 | C1-C2-C4-C5 74°; C2-C4-C5-C6 -75°; C4-C5-C6-F7 83° | 0.175 |

## COc1cc([C@H](C)CCC(=O)c2ccc3ccccc3c2)ccn1

| conformer | shape | relative energy (eV) |
| --- | --- | --- |
| 1 | C1-O2-C3-C4 180°; C4-C5-C6-C7 -111°; C5-C6-C8-C9 -48°; C6-C8-C9-C10 -56°; C8-C9-C10-O11 -51° | 0.000 |
| 2 | C1-O2-C3-C4 180°; C4-C5-C6-C7 -119°; C5-C6-C8-C9 -59°; C6-C8-C9-C10 -179°; C8-C9-C10-O11 -1° | 0.067 |
| 3 | C1-O2-C3-C4 -180°; C4-C5-C6-C7 -125°; C5-C6-C8-C9 -50°; C6-C8-C9-C10 -63°; C8-C9-C10-O11 -14° | 0.071 |
| 4 | C1-O2-C3-C4 -180°; C4-C5-C6-C7 20°; C5-C6-C8-C9 -167°; C6-C8-C9-C10 71°; C8-C9-C10-O11 6° | 0.114 |
| 5 | C1-O2-C3-C4 -180°; C4-C5-C6-C7 -113°; C5-C6-C8-C9 -171°; C6-C8-C9-C10 178°; C8-C9-C10-O11 2° | 0.140 |

## C#C[C@H]1C[C@H](C)CO1

| conformer | shape | relative energy (eV) |
| --- | --- | --- |
| 1 | differs in other angles | 0.000 |
| 2 | differs in other angles | 0.002 |

## CC#C/C=C/C=C/CC#N

| conformer | shape | relative energy (eV) |
| --- | --- | --- |
| 1 | C4-C5-C6-C7 -180°; C6-C7-C8-C9 0° | 0.000 |
| 2 | C4-C5-C6-C7 180°; C6-C7-C8-C9 123° | 0.034 |
| 3 | C4-C5-C6-C7 -33°; C6-C7-C8-C9 -1° | 0.138 |
| 4 | C4-C5-C6-C7 -33°; C6-C7-C8-C9 -123° | 0.168 |

## CC#C/C=C/C=C\CC#N

| conformer | shape | relative energy (eV) |
| --- | --- | --- |
| 1 | C4-C5-C6-C7 -179°; C6-C7-C8-C9 -122° | 0.000 |
| 2 | C4-C5-C6-C7 42°; C6-C7-C8-C9 -101° | 0.104 |
| 3 | C4-C5-C6-C7 -42°; C6-C7-C8-C9 -141° | 0.120 |